Isomers, calculated (isolated molecules, 298.15 K):

**C11H12N4O (±0.7 kcal/mol)**

| isomer | enthalpy above the lowest of these (kcal/mol) |
| --- | --- |
| CCNc1nc(C(C)=O)nc2cnccc12 | 0.0 |
| CC(=O)Nc1cnccc1Cn1ccnc1 | 2.0 |
| CCc1nnc2cccc(NC(C)=O)c2n1 | 8.0 |
| O/N=C\c1nc(CCc2ccncc2)c[nH]1 | 37.2 |
| NCc1ccncc1[C@H](O)c1cccnn1 | 37.4 |
| CO[C@H](c1cc(N)ccn1)c1cccnn1 | 40.3 |
| c1ncc2c(n1)C[C@H](Nc1cnoc1)CC2 | 44.2 |
| Cc1ccc(Cc2ccnnc2/C=N/O)[nH]1 | 66.6 |

**C7H12O3 (±0.2 kcal/mol)**

| isomer | enthalpy above the lowest of these (kcal/mol) |
| --- | --- |
| O=C(O)[C@H]1CC[C@@H]1CCO | 0.0 |
| O=C(O)[C@H]1CC[C@H]1CCO | 3.1 |

**C4H8OS (±0.16 kcal/mol)**

| isomer | enthalpy above the lowest of these (kcal/mol) |
| --- | --- |
| OCC/C=C\S | 0.0 |
| OCC/C=C/S | 0.5 |

**C11H14N2 (±0.6 kcal/mol)**

| isomer | enthalpy above the lowest of these (kcal/mol) |
| --- | --- |
| Cc1nc2ccc(C(C)C)cc2[nH]1 | 0.0 |
| c1ncc2c(n1)C[C@H]1CCCC[C@@H]21 | 10.7 |
| N#CC[C@H](N)CCc1ccccc1 | 19.1 |
| CC(C)c1cccc(NCC#N)c1 | 24.4 |
| CN(C)C=C=Cc1ccc(N)cc1 | 59.0 |